Computed reaction energies (isolated molecules, 298.15 K, ±0.6 kcal/mol)

reaction                                          type                                                          reaction enthalpy (kcal/mol)
COCCC(C)C(C)Cl -> C=CC(C)CCOC + Cl                reverse of the addition of hydrogen chloride to the C=C bond  16.9
COCCC(C)CCCl -> C=CC(C)CCOC + Cl                  reverse of the addition of hydrogen chloride to the C=C bond  13.6
COC(C)=NCN(C)CCl + Cl -> COC(C)=NCN(C)C + ClCl    reverse of the chlorination of a saturated carbon             33.8
COC(C)NCN(C)C -> COC(C)=NCN(C)C + [H][H]          reverse of the hydrogenation of the C=N bond                  13.0
CCC(C)P(=O)(O)O + CS -> CC(CCS)P(=O)(O)O + C      reverse of the exchange of groups with methane                -4.1
CCCS + CCP(=O)(O)O -> CC(CCS)P(=O)(O)O + C        reverse of the exchange of groups with methane                -2.9
CCC(Br)C(Br)COC -> CCC=CCOC + BrBr                reverse of the addition of bromine to the C=C bond            29.9
CCCC(Br)COC -> CCC=CCOC + Br                      reverse of the addition of hydrogen bromide to the C=C bond   18.3
COC1CC(Cl)C(C=O)C1 + Cl -> COC1CCC(C=O)C1 + ClCl  reverse of the chlorination of a saturated carbon             29.6
COC1CCC(CO)C1 -> COC1CCC(C=O)C1 + [H][H]          reverse of the hydrogenation of the C=O bond                  17.6
NCC(Cl)C=O -> NC=CC=O + Cl                        reverse of the addition of hydrogen chloride to the C=C bond  -2.1
C=CN + CC=O -> NC=CC=O + C                        reverse of the exchange of groups with methane                -14.6